Geometry and vibrations, calculated (gas phase, Å, at the energy minimum)

**ClCC1=C[C@H]1CCl, C5H6Cl2**

Vibrational wavenumbers, cm⁻¹: 40, 64, 130, 161, 267, 339, 396, 507, 712, 738, 759, 774, 885, 924, 990, 1021, 1051, 1065, 1178, 1195, 1223, 1291, 1310, 1401, 1476, 1488, 1841, 3085, 3086, 3091, 3138, 3152, 3296
Zero-point energy: 60.1 kcal/mol
Entropy at 298.15 K (vibrations below 60 cm^-1 counted as 60): 379.8 J/(mol K)
Rotational constants (GHz): 3.871, 0.746, 0.650

13
ClCC1=C[C@H]1CCl C5H6Cl2
H -1.8666 -1.2192 -0.3518
H -0.8158 -1.6898 -1.6893
C -0.2504 0.0930 -0.7141
H -0.0578 0.8096 1.9414
C -1.2762 -0.8443 -1.1838
H 0.3682 2.2693 -1.0465
C 0.8199 0.2397 1.6499
H 1.8883 -0.2688 -0.1813
Cl -2.3952 -0.0707 -2.3355
C 0.9657 0.1968 0.1574
Cl 0.6025 -1.4162 2.3152
C 0.3157 1.2553 -0.6999
H 1.7017 0.6453 2.1384

**Clc1ccc(C2=C[C@H]2[C@H]2CO2)cc1, C11H9ClO**

Vibrational wavenumbers, cm⁻¹: 48, 52, 73, 97, 140, 234, 252, 288, 311, 397, 418, 446, 492, 514, 554, 635, 669, 696, 740, 755, 814, 841, 848, 857, 900, 972, 975, 993, 1003, 1027, 1036, 1060, 1110, 1117, 1121, 1159, 1168, 1191, 1197, 1244, 1296, 1305, 1327, 1387, 1431, 1439, 1523, 1534, 1610, 1638, 1808, 3077, 3110, 3130, 3190, 3191, 3204, 3214, 3215, 3287
Zero-point energy: 104.9 kcal/mol
Entropy at 298.15 K (vibrations below 60 cm^-1 counted as 60): 449.3 J/(mol K)
Rotational constants (GHz): 1.780, 0.336, 0.297

22
Clc1ccc(C2=C[C@H]2[C@H]2CO2)cc1 C11H9ClO
C 1.2420 -2.5939 -0.3557
C 0.5505 1.0558 0.6993
H 1.0700 -0.8911 -1.7351
H 1.4143 0.4320 0.8875
C -0.4825 3.2100 0.5346
C 0.6388 2.4379 0.8060
C -1.3178 -2.0923 -0.1131
O 2.3722 -1.7044 -0.2633
C 1.6467 -1.7765 -1.4947
Cl -0.3804 4.9319 0.6665
H 0.1437 -2.5796 1.5126
C -1.6886 2.6284 0.1561
C 0.0601 -2.2382 0.4823
C -1.7678 1.2491 0.0509
C -0.7183 -0.9851 0.2112
H 1.5638 2.9152 1.0926
H 1.5329 -3.6394 -0.3564
H -2.5447 3.2535 -0.0486
H -2.6988 0.7820 -0.2396
H -2.1712 -2.6161 -0.4999
C -0.6512 0.4514 0.3227
H 2.1861 -2.2304 -2.3156

**Clc1ccc(C2=C[C@H]2[C@@H]2CO2)cc1, C11H9ClO**

Vibrational wavenumbers, cm⁻¹: 34, 47, 62, 106, 144, 238, 268, 282, 306, 377, 413, 423, 464, 515, 554, 614, 645, 696, 741, 756, 833, 841, 851, 856, 897, 954, 972, 990, 1013, 1035, 1058, 1097, 1117, 1119, 1134, 1156, 1172, 1192, 1199, 1243, 1280, 1303, 1326, 1327, 1431, 1460, 1523, 1534, 1610, 1638, 1812, 3075, 3108, 3126, 3188, 3192, 3202, 3214, 3215, 3285
Zero-point energy: 104.7 kcal/mol
Entropy at 298.15 K (vibrations below 60 cm^-1 counted as 60): 451.3 J/(mol K)
Rotational constants (GHz): 1.891, 0.300, 0.264

22
Clc1ccc(C2=C[C@H]2[C@@H]2CO2)cc1 C11H9ClO
O -0.6232 -2.6146 -1.4110
C 1.7906 2.2757 1.7686
C -1.6891 -0.4314 -0.9447
C -1.7592 -2.6341 -2.2812
H 0.5311 -1.2714 0.8695
C 2.3868 1.1489 2.3269
Cl 3.7065 1.3523 3.4265
C -0.8207 0.6406 -0.3563
C 0.8874 -0.2840 1.1322
C -1.7166 1.0528 -1.2039
C 0.2743 0.8333 0.5606
H 2.4290 -0.9886 2.4612
H 0.2635 2.9789 0.4423
H -1.5873 -3.0900 -3.2477
C 0.7362 2.1130 0.8847
H -2.6952 -2.8844 -1.7969
H -2.2028 1.8458 -1.7398
C 1.9470 -0.1307 2.0169
C -1.1086 -1.3708 -1.9430
H -0.4441 -0.9203 -2.6742
H 2.1543 3.2585 2.0282
H -2.4598 -0.8794 -0.3188